**Enthalpies of isomers (computed, gas phase, 298.15 K, ±1.2 kJ/mol)**

C7H12O3S

isomer: enthalpy above the lowest of these (kJ/mol)
CC(=O)C/C=C\OC[S@](C)=O: 2.6
CC(=O)C/C=C/OC[S@](C)=O: 0.0

C11H14N4O3

CC(=O)c1nnoc1/C=N/[C@H]1CCCN(C=O)C1: 0.0
CC(=O)c1nnoc1/C=N\[C@H]1CCCN(C=O)C1: 14.2

C4H5FO2S

O=C(O)CCC(F)=S: 0.0
C[S@](=O)C(=C=O)CF: 193.9
CC(=O)OCC(F)=S: 41.3
COC(=O)CC(F)=S: 54.7